Computed enthalpies of homolysis (isolated molecules, 298.15 K, from a machine-learned potential, ±2 kJ/mol)

**C#Cc1ccc(F)[nH]1**

bond: radicals formed, enthalpy of homolysis (kJ/mol)
N-H: C#CC1=CC=C(F)[N]1 + hydrogen atom ([H]), 352
C-H: C#Cc1[c]cc(F)[nH]1 + hydrogen atom ([H]), 503
C-H: [C]#Cc1ccc(F)[nH]1 + hydrogen atom ([H]), 506
C-H: C#Cc1c[c]c(F)[nH]1 + hydrogen atom ([H]), 508
C-F: C#Cc1cc[c][nH]1 + fluorine atom ([F]), 539
C-C: [C]#C + Fc1cc[c][nH]1, 620

**C#Cc1ccc(OC(C)=O)[nH]1**

C-O: C#Cc1ccc([O])[nH]1 + acetyl radical (C[C]=O), 239
N-H: C#CC1=CC=C(OC(C)=O)[N]1 + hydrogen atom ([H]), 364
C-C: C#Cc1ccc(O[C]=O)[nH]1 + methyl radical ([CH3]), 402
C-H: C#Cc1ccc(OC([CH2])=O)[nH]1 + hydrogen atom ([H]), 409
C-O: C#Cc1cc[c][nH]1 + CC([O])=O, 444
C-H: [C]#Cc1ccc(OC(C)=O)[nH]1 + hydrogen atom ([H]), 501
C-H: C#Cc1[c]cc(OC(C)=O)[nH]1 + hydrogen atom ([H]), 503
C-H: C#Cc1c[c]c(OC(C)=O)[nH]1 + hydrogen atom ([H]), 506
C-C: [C]#C + CC(=O)Oc1cc[c][nH]1, 620

**C#Cc1ccc(OC)[nH]1**

C-O: C#Cc1ccc([O])[nH]1 + methyl radical ([CH3]), 191
N-H: C#CC1=CC=C(OC)[N]1 + hydrogen atom ([H]), 333
C-H: C#Cc1ccc(O[CH2])[nH]1 + hydrogen atom ([H]), 413
C-O: C#Cc1cc[c][nH]1 + methoxy radical (C[O]), 450
C-H: [C]#Cc1ccc(OC)[nH]1 + hydrogen atom ([H]), 491
C-H: C#Cc1[c]cc(OC)[nH]1 + hydrogen atom ([H]), 501
C-H: C#Cc1c[c]c(OC)[nH]1 + hydrogen atom ([H]), 503
C-C: [C]#C + COc1cc[c][nH]1, 622

**C#Cc1ccc(S)[nH]1**

S-H: C#Cc1ccc([S])[nH]1 + hydrogen atom ([H]), 296
N-H: C#CC1=CC=C(S)[N]1 + hydrogen atom ([H]), 360
C-S: C#Cc1cc[c][nH]1 + sulfanyl radical ([SH]), 399
C-H: C#Cc1[c]cc(S)[nH]1 + hydrogen atom ([H]), 502
C-H: C#Cc1c[c]c(S)[nH]1 + hydrogen atom ([H]), 503
C-H: [C]#Cc1ccc(S)[nH]1 + hydrogen atom ([H]), 510
C-C: [C]#C + Sc1cc[c][nH]1, 616

**C#Cc1ccc[nH]1**

N-H: C#CC1=CC=C[N]1 + hydrogen atom ([H]), 389
C-H: C#Cc1c[c]c[nH]1 + hydrogen atom ([H]), 500
C-H: C#Cc1cc[c][nH]1 + hydrogen atom ([H]), 501
C-H: C#Cc1[c]cc[nH]1 + hydrogen atom ([H]), 502
C-H: [C]#Cc1ccc[nH]1 + hydrogen atom ([H]), 509
C-C: [C]#C + [c]1ccc[nH]1, 619

**C=C(C)c1ccc(Br)[nH]1**

N-H: C=C(C)C1=CC=C(Br)[N]1 + hydrogen atom ([H]), 354
C-Br: C=C(C)c1cc[c][nH]1 + bromine atom ([Br]), 364
C-H: [CH2]C(=C)c1ccc(Br)[nH]1 + hydrogen atom ([H]), 377
C-C: C=[C]c1ccc(Br)[nH]1 + methyl radical ([CH3]), 399
C-H: [CH]=C(C)c1ccc(Br)[nH]1 + hydrogen atom ([H]), 466
C-H: C=C(C)c1[c]cc(Br)[nH]1 + hydrogen atom ([H]), 498
C-H: C=C(C)c1c[c]c(Br)[nH]1 + hydrogen atom ([H]), 505
C-C: C=[C]C + Brc1cc[c][nH]1, 516

**C=C(C)c1ccc(N)[nH]1**

N-H: C=C(C)C1=CC=C(N)[N]1 + hydrogen atom ([H]), 314
N-H: C=C(C)c1ccc([NH])[nH]1 + hydrogen atom ([H]), 318
C-H: [CH2]C(=C)c1ccc(N)[nH]1 + hydrogen atom ([H]), 377
C-C: C=[C]c1ccc(N)[nH]1 + methyl radical ([CH3]), 395
C-N: C=C(C)c1cc[c][nH]1 + amino radical ([NH2]), 455
C-H: [CH]=C(C)c1ccc(N)[nH]1 + hydrogen atom ([H]), 466
C-H: C=C(C)c1[c]cc(N)[nH]1 + hydrogen atom ([H]), 497
C-H: C=C(C)c1c[c]c(N)[nH]1 + hydrogen atom ([H]), 501
C-C: C=[C]C + Nc1cc[c][nH]1, 514

**C=C(C)c1ccc[nH]1**

N-H: C=C(C)C1=CC=C[N]1 + hydrogen atom ([H]), 372
C-H: [CH2]C(=C)c1ccc[nH]1 + hydrogen atom ([H]), 376
C-C: C=[C]c1ccc[nH]1 + methyl radical ([CH3]), 398
C-H: [CH]=C(C)c1ccc[nH]1 + hydrogen atom ([H]), 466
C-H: C=C(C)c1[c]cc[nH]1 + hydrogen atom ([H]), 498
C-H: C=C(C)c1c[c]c[nH]1 + hydrogen atom ([H]), 500
C-H: C=C(C)c1cc[c][nH]1 + hydrogen atom ([H]), 500
C-C: C=[C]C + [c]1ccc[nH]1, 514